Calculated binding of pairs of molecules (isolated molecules, best geometry found, against the relaxed molecules far apart, ±0.4 kJ/mol)

pair: binding energy (kJ/mol); closest contact
C=C(Cl)C1CC1 with C1CO1: 16.3; H···O 2.36 Å
O=C=CC=O with Cc1ccccc1: 22.9; O···H 2.67 Å

20
C=C(Cl)C1CC1 and C1CO1, binding energy 16.3 kJ/mol
C -0.1003 -1.6988 -0.5312
C -1.2725 -1.0837 -0.6649
Cl -2.7289 -2.0334 -0.8259
C -1.5199 0.3696 -0.7282
C -0.4002 1.3261 -1.0206
C -1.4418 1.0606 -2.0679
H 0.8023 -1.1154 -0.4123
H -0.0347 -2.7757 -0.5424
H -2.3050 0.7161 -0.0699
H 0.5882 0.9209 -1.1712
H -0.4258 2.2772 -0.5110
H -2.1711 1.8270 -2.2782
H -1.1545 0.4478 -2.9088
C 1.2885 0.5436 1.9514
C 2.1429 -0.6333 2.0705
O 2.2271 0.2158 0.9229
H 0.2509 0.4147 1.6717
H 1.5302 1.4346 2.5152
H 3.0068 -0.6033 2.7202
H 1.7178 -1.6104 1.8807

22
O=C=CC=O and Cc1ccccc1, binding energy 22.9 kJ/mol
O -3.1021 -1.4022 -1.3716
C -2.9522 -0.4884 -0.6842
C -2.7573 0.5665 0.0939
C -1.5742 1.3985 -0.1043
O -1.3103 2.3442 0.6066
H -3.4672 0.7765 0.8778
H -0.9234 1.1122 -0.9447
C 1.1413 0.4294 2.2030
C 1.1226 -0.0777 0.7904
C 1.7708 0.6269 -0.2254
C 1.7054 0.1997 -1.5461
C 0.9878 -0.9472 -1.8761
C 0.3448 -1.6634 -0.8727
C 0.4147 -1.2295 0.4485
H 2.1109 0.8552 2.4554
H 0.9208 -0.3674 2.9108
H 0.3927 1.2138 2.3271
H 2.3211 1.5250 0.0229
H 2.2135 0.7610 -2.3177
H 0.9386 -1.2827 -2.9023
H -0.2089 -2.5597 -1.1164
H -0.0896 -1.7906 1.2251